Computed bond dissociation enthalpy by substituent (gas phase, 298.15 K, ±0.02 eV):

| substituent | molecule | product | bond dissociation enthalpy (eV) |
| --- | --- | --- | --- |
| isopropyl | CC(C)N1CC(C=O)CC1=O | CC(C)N1[CH]C(C=O)CC1=O + [H] | 3.979 |
| ethyl | CCN1CC(C=O)CC1=O | CCN1[CH]C(C=O)CC1=O + [H] | 3.982 |
| hydroxy | O=CC1CC(=O)N(O)C1 | O=CC1[CH]N(O)C(=O)C1 + [H] | 4.035 |
| vinyl | C=CN1CC(C=O)CC1=O | C=CN1[CH]C(C=O)CC1=O + [H] | 4.038 |
| acetyl | CC(=O)N1CC(C=O)CC1=O | CC(=O)N1[CH]C(C=O)CC1=O + [H] | 4.084 |
| mercapto | O=CC1CC(=O)N(S)C1 | O=CC1[CH]N(S)C(=O)C1 + [H] | 4.085 |
| chloro | O=CC1CC(=O)N(Cl)C1 | O=CC1[CH]N(Cl)C(=O)C1 + [H] | 4.088 |
| methoxycarbonyl | COC(=O)N1CC(C=O)CC1=O | COC(=O)N1[CH]C(C=O)CC1=O + [H] | 4.119 |

| substituent | molecule | product | bond dissociation enthalpy (eV) |
| --- | --- | --- | --- |
| vinyl | C=CCC(N)CO | C=C[CH]C(N)CO + [H] | 3.718 |
| phenyl | NC(CO)Cc1ccccc1 | NC([CH]c1ccccc1)CO + [H] | 3.897 |
| methylthio | CSCC(N)CO | CS[CH]C(N)CO + [H] | 4.046 |
| cyano | N#CCC(N)CO | N#C[CH]C(N)CO + [H] | 4.069 |
| aminomethyl | NCCC(N)CO | NC[CH]C(N)CO + [H] | 4.279 |
| acetoxy | CC(=O)OCC(N)CO | CC(=O)O[CH]C(N)CO + [H] | 4.288 |
| ethyl | CCCC(N)CO | CC[CH]C(N)CO + [H] | 4.299 |
| hydroxymethyl | NC(CO)CCO | NC([CH]CO)CO + [H] | 4.309 |